Heats of reaction, computed (gas phase, 298.15 K, from a machine-learned potential, ±0.6 kcal/mol):

{"reaction": "CC(=O)OC(Br)CO + methane, C ⇌ CC(=O)OCBr + ethanol, CCO", "reaction_enthalpy_kcal_per_mol": 9.3, "delta_g_kcal_per_mol": 6.6}
{"reaction": "CC(=O)OC(Br)CO + hydrogen chloride, Cl ⇌ CC(=O)OC(Cl)CO + hydrogen bromide, Br", "reaction_enthalpy_kcal_per_mol": 1.4, "delta_g_kcal_per_mol": 1.4}
{"reaction": "CC(=O)OC(Br)CO ⇌ CC(=O)OC(Br)C=O + hydrogen, [H][H]", "reaction_enthalpy_kcal_per_mol": 22.9, "delta_g_kcal_per_mol": 13.8}
{"reaction": "CC(=O)OC(Br)CO + chlorine, ClCl ⇌ O=C(CCl)OC(Br)CO + hydrogen chloride, Cl", "reaction_enthalpy_kcal_per_mol": -21.2, "delta_g_kcal_per_mol": -20.1}
{"reaction": "CC(=O)OC(Br)CO ⇌ C=C(Br)OC(C)=O + water, O", "reaction_enthalpy_kcal_per_mol": 14.2, "delta_g_kcal_per_mol": 3.0}
{"reaction": "CC(=O)OC(Br)CO + ammonia, N ⇌ CC(=O)OC(N)CO + hydrogen bromide, Br", "reaction_enthalpy_kcal_per_mol": -3.5, "delta_g_kcal_per_mol": -2.6}
{"reaction": "CC(=O)OC(Br)CO ⇌ CC(=O)OC=CO + hydrogen bromide, Br", "reaction_enthalpy_kcal_per_mol": 14.1, "delta_g_kcal_per_mol": 3.3}
{"reaction": "CC(=O)OC(Br)CO + water, O ⇌ acetic acid, CC(=O)O + OCC(O)Br", "reaction_enthalpy_kcal_per_mol": -1.7, "delta_g_kcal_per_mol": -2.6}
{"reaction": "N#CCC=NCC#N + chlorine, ClCl ⇌ N#CCN=CC(Cl)C#N + hydrogen chloride, Cl", "reaction_enthalpy_kcal_per_mol": -21.6, "delta_g_kcal_per_mol": -21.1}
{"reaction": "N#CCC=NCC#N + water, O ⇌ N#CCN=CCC(N)=O", "reaction_enthalpy_kcal_per_mol": -20.3, "delta_g_kcal_per_mol": -8.8}
{"reaction": "N#CCC=NCC#N + hydrogen, [H][H] ⇌ N#CCCNCC#N", "reaction_enthalpy_kcal_per_mol": -25.3, "delta_g_kcal_per_mol": -16.3}
{"reaction": "N#CCC=NCC#N + water, O ⇌ N#CCC=NCC(N)=O", "reaction_enthalpy_kcal_per_mol": -22.8, "delta_g_kcal_per_mol": -11.5}
{"reaction": "N#CCC=NCC#N + chlorine, ClCl ⇌ N#CCC=NC(Cl)C#N + hydrogen chloride, Cl", "reaction_enthalpy_kcal_per_mol": -25.5, "delta_g_kcal_per_mol": -24.8}
{"reaction": "N#CCC=NCC#N + methane, C ⇌ hydrogen cyanide, C#N + CCN=CCC#N", "reaction_enthalpy_kcal_per_mol": 3.9, "delta_g_kcal_per_mol": 3.5}
{"reaction": "N#CCC=NCC#N + methane, C ⇌ C=NCC#N + CCC#N", "reaction_enthalpy_kcal_per_mol": 5.0, "delta_g_kcal_per_mol": 3.1}
{"reaction": "N#CCCCCN + chlorine, ClCl ⇌ N#CCC(Cl)CCN + hydrogen chloride, Cl", "reaction_enthalpy_kcal_per_mol": -30.4, "delta_g_kcal_per_mol": -29.9}
{"reaction": "N#CCCCCN + chlorine, ClCl ⇌ N#CCCCC(N)Cl + hydrogen chloride, Cl", "reaction_enthalpy_kcal_per_mol": -35.9, "delta_g_kcal_per_mol": -35.2}
{"reaction": "N#CCCCCN + water, O ⇌ NCCCCC(N)=O", "reaction_enthalpy_kcal_per_mol": -16.9, "delta_g_kcal_per_mol": -5.0}
{"reaction": "N#CCCCCN + methane, C ⇌ hydrogen cyanide, C#N + CCCCCN", "reaction_enthalpy_kcal_per_mol": 11.2, "delta_g_kcal_per_mol": 10.2}
{"reaction": "N#CCCCCN + methane, C ⇌ CCC#N + CCCN", "reaction_enthalpy_kcal_per_mol": 3.7, "delta_g_kcal_per_mol": 1.3}
{"reaction": "C#CCC(=C)C=CC=C + hydrogen, [H][H] ⇌ C#CCC(=C)CCC=C", "reaction_enthalpy_kcal_per_mol": -20.4, "delta_g_kcal_per_mol": -11.8}
{"reaction": "C#CCC(=C)C=CC=C + hydrogen, [H][H] ⇌ C=CC=CC(=C)CC=C", "reaction_enthalpy_kcal_per_mol": -40.1, "delta_g_kcal_per_mol": -31.3}
{"reaction": "C#CCC(=C)C=CC=C + bromine, BrBr ⇌ C#CCC(=C)C=CC(Br)CBr", "reaction_enthalpy_kcal_per_mol": -24.9, "delta_g_kcal_per_mol": -13.5}
{"reaction": "C#CCC(=C)C=CC=C + ethylene, C=C ⇌ C#CCC1=CC(C=C)CCC1", "reaction_enthalpy_kcal_per_mol": -35.5, "delta_g_kcal_per_mol": -21.6}
{"reaction": "C#CCC(=C)C=CC=C + 1,3-butadiene, C=CC=C ⇌ C#CCC1(C=CC=C)CC=CCC1", "reaction_enthalpy_kcal_per_mol": -35.4, "delta_g_kcal_per_mol": -20.2}
{"reaction": "C#CCC(=C)C=CC=C + water, O ⇌ C#CCC(=C)C(O)CC=C", "reaction_enthalpy_kcal_per_mol": -1.7, "delta_g_kcal_per_mol": 9.3}
{"reaction": "C#CCC(=C)C=CC=C + hydrogen bromide, Br ⇌ C#CCC(=C)CC(Br)C=C", "reaction_enthalpy_kcal_per_mol": -9.3, "delta_g_kcal_per_mol": 1.5}
{"reaction": "C#CCC(=C)C=CC=C + bromine, BrBr ⇌ C#CCC(=C)C(Br)C(Br)C=C", "reaction_enthalpy_kcal_per_mol": -18.9, "delta_g_kcal_per_mol": -7.3}